# Deprotonation enthalpies, computed (isolated molecules, 298.15 K, ±0.5 kcal/mol)

## C1CNC2OCCC2C1

ion formed	atom	deprotonation enthalpy (kcal/mol)
C1C[N-]C2OCCC2C1	N	387.0

## C1CNC2OCSC2C1

ion formed	atom	deprotonation enthalpy (kcal/mol)
C1C[N-]C2OCSC2C1	N	379.5

## C1CNC2SCCCC23CCC3C1

ion formed	atom	deprotonation enthalpy (kcal/mol)
C1C[N-]C2SCCCC23CCC3C1	N	375.9

## C1CNCC(SCC2CCOC2)C1

ion formed	atom	deprotonation enthalpy (kcal/mol)
C1C[N-]CC(SCC2CCOC2)C1	N	381.7

## C1CNCCC(CCN2CCC3CCCNC32)C1

ion formed	atom	deprotonation enthalpy (kcal/mol)
C1CNCCC(CCN2CCC3CCC[N-]C32)C1	N	382.9
C1C[N-]CCC(CCN2CCC3CCCNC32)C1	N	391.2

## C1CNCCC2COCC2C1

ion formed	atom	deprotonation enthalpy (kcal/mol)
C1C[N-]CCC2COCC2C1	N	386.2

## C1CNCCC2CSCC2C1

ion formed	atom	deprotonation enthalpy (kcal/mol)
C1C[N-]CCC2CSCC2C1	N	383.6

## C1CNCCC2NCSCC2C1

ion formed	atom	deprotonation enthalpy (kcal/mol)
C1C[N-]CCC2NCSCC2C1	N	382.7